**Calculated bond dissociation enthalpy by substituent (gas phase, 298.15 K, machine-learned potential, ±2 kJ/mol)**

substituent: molecule; product; bond dissociation enthalpy (kJ/mol)
formyl: CCCOC(=O)C(O)C=O; CCCO[C]=O + O=C[CH]O; 294.0
vinyl: C=CC(O)C(=O)OCCC; C=C[CH]O + CCCO[C]=O; 310.8
methoxycarbonyl: CCCOC(=O)C(O)C(=O)OC; CCCO[C]=O + COC(=O)[CH]O; 310.8
carboxy: CCCOC(=O)C(O)C(=O)O; CCCO[C]=O + O=C(O)[CH]O; 315.2
ethynyl: C#CC(O)C(=O)OCCC; C#C[CH]O + CCCO[C]=O; 317.8
nitro: CCCOC(=O)C(O)[N+](=O)[O-]; CCCO[C]=O + O=[N+]([O-])[CH]O; 322.3
cyano: CCCOC(=O)C(O)C#N; CCCO[C]=O + N#C[CH]O; 328.2
phenyl: CCCOC(=O)C(O)c1ccccc1; CCCO[C]=O + O[CH]c1ccccc1; 328.8
acetamido: CCCOC(=O)C(O)NC(C)=O; CCCO[C]=O + CC(=O)N[CH]O; 356.2
methylsulfonyl: CCCOC(=O)C(O)S(C)(=O)=O; CCCO[C]=O + CS(=O)(=O)[CH]O; 356.8
methylthio: CCCOC(=O)C(O)SC; CCCO[C]=O + CS[CH]O; 359.8
dimethylamino: CCCOC(=O)C(O)N(C)C; CCCO[C]=O + CN(C)[CH]O; 366.2
acetoxy: CCCOC(=O)C(O)OC(C)=O; CCCO[C]=O + CC(=O)O[CH]O; 369.0
amino: CCCOC(=O)C(N)O; CCCO[C]=O + N[CH]O; 369.2
methoxy: CCCOC(=O)C(O)OC; CCCO[C]=O + CO[CH]O; 372.3
bromo: CCCOC(=O)C(O)Br; CCCO[C]=O + O[CH]Br; 373.7
methyl: CCCOC(=O)C(C)O; CCCO[C]=O + C[CH]O; 377.1
fluoro: CCCOC(=O)C(O)F; CCCO[C]=O + O[CH]F; 378.7
hydroxymethyl: CCCOC(=O)C(O)CO; CCCO[C]=O + O[CH]CO; 379.3
ethyl: CCCOC(=O)C(O)CC; CCCO[C]=O + CC[CH]O; 380.6